## Heats of reaction, computed (gas phase, 298.15 K, ±0.03 eV)

reaction	type	reaction enthalpy (eV)	ΔG (eV)
C=CC=CC(C=O)S(C)(=O)=O + ethylene (C=C) = CS(=O)(=O)C(C=O)C1C=CCCC1	Diels-Alder reaction with ethylene	-1.693	-1.068
C=CC=CC(C=O)S(C)(=O)=O + water (O) = C=CCC(O)C(C=O)S(C)(=O)=O	addition of water to the C=C bond	-0.289	0.215
C=CC=CC(C=O)S(C)(=O)=O + chlorine (ClCl) = C=CC=CC(C=O)S(=O)(=O)CCl + hydrogen chloride (Cl)	chlorination of a saturated carbon	-0.966	-0.928
C=CC=CC(C=O)S(C)(=O)=O + chlorine (ClCl) = C=CC=CC(Cl)(C=O)S(C)(=O)=O + hydrogen chloride (Cl)	chlorination of a saturated carbon	-1.044	-1.011
C=CC=CC(C=O)S(C)(=O)=O + hydrogen ([H][H]) = CCC=CC(C=O)S(C)(=O)=O	hydrogenation of the C=C bond	-1.152	-0.781
C=CC=CC(C=O)S(C)(=O)=O + 1,3-butadiene (C=CC=C) = CS(=O)(=O)C(C=O)C=CC1CC=CCC1	Diels-Alder reaction with 1,3-butadiene	-1.555	-0.903
C=CC=CC(C=O)S(C)(=O)=O + water (O) = C=CC(O)CC(C=O)S(C)(=O)=O	addition of water to the C=C bond	-0.286	0.213
C=CC=CC(C=O)S(C)(=O)=O + hydrogen bromide (Br) = CC(Br)C=CC(C=O)S(C)(=O)=O	addition of hydrogen bromide to the C=C bond	-0.642	-0.174
NCC(=O)NCCc1ccccc1 + chlorine (ClCl) = NCC(=O)NCC(Cl)c1ccccc1 + hydrogen chloride (Cl)	chlorination of a saturated carbon	-1.297	-1.289
NCC(=O)NCCc1ccccc1 + chlorine (ClCl) = NCC(=O)NCCc1ccccc1Cl + hydrogen chloride (Cl)	chlorination of the aromatic ring	-1.275	-1.269
NCC(=O)NCCc1ccccc1 + water (O) = glycine (NCC(=O)O) + NCCc1ccccc1	hydrolysis of the C(=O)-N bond	0.369	0.252
NCC(=O)NCCc1ccccc1 + nitric acid (O[N+](=O)[O-]) = NCC(=O)NCCc1cccc([N+](=O)[O-])c1 + water (O)	nitration of the aromatic ring with nitric acid	-1.409	-1.322
NCC(=O)NCCc1ccccc1 + methane (C) = ethylbenzene (CCc1ccccc1) + CNC(=O)CN	exchange of groups with methane	0.270	0.093
NCC(=O)NCCc1ccccc1 + chlorine (ClCl) = NCC(=O)NC(Cl)Cc1ccccc1 + hydrogen chloride (Cl)	chlorination of a saturated carbon	-1.340	-1.325
NCC(=O)NCCc1ccccc1 + nitric acid (O[N+](=O)[O-]) = NCC(=O)NCCc1ccccc1[N+](=O)[O-] + water (O)	nitration of the aromatic ring with nitric acid	-1.328	-1.222
NCC(=O)NCCc1ccccc1 + methane (C) = ethylamine (CCN) + O=CNCCc1ccccc1	exchange of groups with methane	0.469	0.343
FC(F)(F)OC(c1ccccc1)C1CCC1 + nitric acid (O[N+](=O)[O-]) = O=[N+]([O-])c1ccc(C(OC(F)(F)F)C2CCC2)cc1 + water (O)	nitration of the aromatic ring with nitric acid	-1.306	-1.235
FC(F)(F)OC(c1ccccc1)C1CCC1 + methane (C) = toluene (Cc1ccccc1) + FC(F)(F)OCC1CCC1	exchange of groups with methane	0.230	0.093
FC(F)(F)OC(c1ccccc1)C1CCC1 + chlorine (ClCl) = FC(F)(F)OC(c1cccc(Cl)c1)C1CCC1 + hydrogen chloride (Cl)	chlorination of the aromatic ring	-1.269	-1.235
FC(F)(F)OC(c1ccccc1)C1CCC1 + methane (C) = methylcyclobutane (CC1CCC1) + FC(F)(F)OCc1ccccc1	exchange of groups with methane	0.330	0.220
FC(F)(F)OC(c1ccccc1)C1CCC1 + hydrogen ([H][H]) = CCC(C)C(OC(F)(F)F)c1ccccc1	opening of the four-membered ring with hydrogen	-1.497	-1.161
FC(F)(F)OC(c1ccccc1)C1CCC1 + nitric acid (O[N+](=O)[O-]) = O=[N+]([O-])c1cccc(C(OC(F)(F)F)C2CCC2)c1 + water (O)	nitration of the aromatic ring with nitric acid	-1.309	-1.232
FC(F)(F)OC(c1ccccc1)C1CCC1 + hydrogen ([H][H]) = CCCCC(OC(F)(F)F)c1ccccc1	opening of the four-membered ring with hydrogen	-1.456	-1.151
FC(F)(F)OC(c1ccccc1)C1CCC1 + chlorine (ClCl) = FC(F)(F)OC(Cl)(c1ccccc1)C1CCC1 + hydrogen chloride (Cl)	chlorination of a saturated carbon	-1.158	-1.098
C=Cc1cc(-c2ccccc2)n[nH]1 + chlorine (ClCl) = C=Cc1[nH]nc(-c2ccccc2)c1Cl + hydrogen chloride (Cl)	chlorination of the aromatic ring	-1.121	-1.093
C=Cc1cc(-c2ccccc2)n[nH]1 + hydrogen ([H][H]) = CCc1cc(-c2ccccc2)n[nH]1	hydrogenation of the C=C bond	-1.215	-0.845
C=Cc1cc(-c2ccccc2)n[nH]1 + hydrogen bromide (Br) = BrCCc1cc(-c2ccccc2)n[nH]1	addition of hydrogen bromide to the C=C bond	-0.645	-0.159
C=Cc1cc(-c2ccccc2)n[nH]1 + water (O) = OCCc1cc(-c2ccccc2)n[nH]1	addition of water to the C=C bond	-0.374	0.126
C=Cc1cc(-c2ccccc2)n[nH]1 + 1,3-butadiene (C=CC=C) = C1=CCC(c2cc(-c3ccccc3)n[nH]2)CC1	Diels-Alder reaction with 1,3-butadiene	-1.659	-0.984
C=Cc1cc(-c2ccccc2)n[nH]1 + chlorine (ClCl) = C=Cc1cc(-c2cccc(Cl)c2)n[nH]1 + hydrogen chloride (Cl)	chlorination of the aromatic ring	-1.286	-1.262
C=Cc1cc(-c2ccccc2)n[nH]1 + methane (C) = ethylene (C=C) + Cc1cc(-c2ccccc2)n[nH]1	exchange of groups with methane	0.290	0.228
C=Cc1cc(-c2ccccc2)n[nH]1 + hydrogen bromide (Br) = CC(Br)c1cc(-c2ccccc2)n[nH]1	addition of hydrogen bromide to the C=C bond	-0.690	-0.206
CCNC(C(=O)O)c1ccc(C#N)cc1 + chlorine (ClCl) = CCNC(Cl)(C(=O)O)c1ccc(C#N)cc1 + hydrogen chloride (Cl)	chlorination of a saturated carbon	-1.375	-1.321
CCNC(C(=O)O)c1ccc(C#N)cc1 + nitric acid (O[N+](=O)[O-]) = CCNC(C(=O)O)c1ccc(C#N)cc1[N+](=O)[O-] + water (O)	nitration of the aromatic ring with nitric acid	-1.150	-1.025
CCNC(C(=O)O)c1ccc(C#N)cc1 + chlorine (ClCl) = CC(Cl)NC(C(=O)O)c1ccc(C#N)cc1 + hydrogen chloride (Cl)	chlorination of a saturated carbon	-1.471	-1.408
CCNC(C(=O)O)c1ccc(C#N)cc1 + water (O) = CCNC(C(=O)O)c1ccc(C(N)=O)cc1	addition of water to the C≡N bond	-0.786	-0.282
CCNC(C(=O)O)c1ccc(C#N)cc1 + methane (C) = CCNCC(=O)O + Cc1ccc(C#N)cc1	exchange of groups with methane	0.111	-0.008
CCNC(C(=O)O)c1ccc(C#N)cc1 + chlorine (ClCl) = CCNC(C(=O)O)c1ccc(C#N)cc1Cl + hydrogen chloride (Cl)	chlorination of the aromatic ring	-1.187	-1.130
CCNC(C(=O)O)c1ccc(C#N)cc1 + methylamine (CN) = CCNC(C(=O)NC)c1ccc(C#N)cc1 + water (O)	condensation of the acid with methylamine	-0.443	-0.399
CCNC(C(=O)O)c1ccc(C#N)cc1 + methanol (CO) = CCNC(C(=O)OC)c1ccc(C#N)cc1 + water (O)	esterification with methanol	-0.222	-0.146
O=C(OCC(F)F)OCC(F)F + methane (C) = CCOC(=O)OCC(F)F + FCF	exchange of groups with methane	0.190	0.080
O=C(OCC(F)F)OCC(F)F + methane (C) = CC(F)F + COC(=O)OCC(F)F	exchange of groups with methane	0.002	-0.128
O=C(OCC(F)F)OCC(F)F + water (O) = O=C(O)OCC(F)F + OCC(F)F	hydrolysis of the C(=O)-O bond	0.055	-0.038
O=C(OCC(F)F)OCC(F)F + chlorine (ClCl) = O=C(OCC(F)F)OCC(F)(F)Cl + hydrogen chloride (Cl)	chlorination of a saturated carbon	-1.247	-1.219
O=C(OCC(F)F)OCC(F)F + chlorine (ClCl) = O=C(OCC(F)F)OC(Cl)C(F)F + hydrogen chloride (Cl)	chlorination of a saturated carbon	-1.154	-1.152
CC(=O)Oc1cc(C(C)=O)ccn1 + chlorine (ClCl) = CC(=O)Oc1cc(C(C)=O)cc(Cl)n1 + hydrogen chloride (Cl)	chlorination of the aromatic ring	-1.283	-1.256
CC(=O)Oc1cc(C(C)=O)ccn1 + hydroxylamine (NO) = CC(=O)Oc1cc(C(C)=NO)ccn1 + water (O)	oxime formation	-0.496	-0.431
CC(=O)Oc1cc(C(C)=O)ccn1 + methylamine (CN) = CN=C(C)c1ccnc(OC(C)=O)c1 + water (O)	imine formation with methylamine	-0.056	-0.007
CC(=O)Oc1cc(C(C)=O)ccn1 + chlorine (ClCl) = CC(=O)Oc1nccc(C(C)=O)c1Cl + hydrogen chloride (Cl)	chlorination of the aromatic ring	-1.036	-1.006
CC(=O)Oc1cc(C(C)=O)ccn1 + hydrogen cyanide (C#N) = CC(=O)Oc1cc(C(C)(O)C#N)ccn1	addition of hydrogen cyanide to the carbonyl group	-0.376	0.123
CC(=O)Oc1cc(C(C)=O)ccn1 + nitric acid (O[N+](=O)[O-]) = CC(=O)Oc1cc(C(C)=O)cc([N+](=O)[O-])n1 + water (O)	nitration of the aromatic ring with nitric acid	-1.171	-1.108
CC(=O)Oc1cc(C(C)=O)ccn1 + chlorine (ClCl) = CC(=O)c1ccnc(OC(=O)CCl)c1 + hydrogen chloride (Cl)	chlorination of a saturated carbon	-0.977	-0.938
CC(=O)Oc1cc(C(C)=O)ccn1 + nitric acid (O[N+](=O)[O-]) = CC(=O)Oc1nccc(C(C)=O)c1[N+](=O)[O-] + water (O)	nitration of the aromatic ring with nitric acid	-0.871	-0.800
COc1ccc(C(O)C=CCC#N)cc1 + 1,3-butadiene (C=CC=C) = COc1ccc(C(O)C2CC=CCC2CC#N)cc1	Diels-Alder reaction with 1,3-butadiene	-1.781	-1.103
COc1ccc(C(O)C=CCC#N)cc1 + hydrogen bromide (Br) = COc1ccc(C(O)C(Br)CCC#N)cc1	addition of hydrogen bromide to the C=C bond	-0.804	-0.309
COc1ccc(C(O)C=CCC#N)cc1 + chlorine (ClCl) = COc1ccc(C(O)C=CC(Cl)C#N)cc1 + hydrogen chloride (Cl)	chlorination of a saturated carbon	-0.992	-0.962
COc1ccc(C(O)C=CCC#N)cc1 + chlorine (ClCl) = COc1ccc(C(O)C=CCC#N)cc1Cl + hydrogen chloride (Cl)	chlorination of the aromatic ring	-1.154	-1.122
COc1ccc(C(O)C=CCC#N)cc1 + hydrogen ([H][H]) = COc1ccc(C(O)CCCC#N)cc1	hydrogenation of the C=C bond	-1.315	-0.938
COc1ccc(C(O)C=CCC#N)cc1 + water (O) = COc1ccc(C(O)CC(O)CC#N)cc1	addition of water to the C=C bond	-0.610	-0.087
COc1ccc(C(O)C=CCC#N)cc1 + hydrogen chloride (Cl) = COc1ccc(C(O)C(Cl)CCC#N)cc1	addition of hydrogen chloride to the C=C bond	-0.736	-0.256
COc1ccc(C(O)C=CCC#N)cc1 + nitric acid (O[N+](=O)[O-]) = COc1ccc(C(O)C=CCC#N)c([N+](=O)[O-])c1 + water (O)	nitration of the aromatic ring with nitric acid	-1.175	-1.079
COC(=O)CCc1cccc(S(C)(=O)=O)c1 + nitric acid (O[N+](=O)[O-]) = COC(=O)CCc1cc([N+](=O)[O-])cc(S(C)(=O)=O)c1 + water (O)	nitration of the aromatic ring with nitric acid	-1.248	-1.179
COC(=O)CCc1cccc(S(C)(=O)=O)c1 + water (O) = methanol (CO) + CS(=O)(=O)c1cccc(CCC(=O)O)c1	hydrolysis of the C(=O)-O bond	0.223	0.162
COC(=O)CCc1cccc(S(C)(=O)=O)c1 + nitric acid (O[N+](=O)[O-]) = COC(=O)CCc1cc(S(C)(=O)=O)ccc1[N+](=O)[O-] + water (O)	nitration of the aromatic ring with nitric acid	-1.108	-1.053
COC(=O)CCc1cccc(S(C)(=O)=O)c1 + chlorine (ClCl) = COC(=O)C(Cl)Cc1cccc(S(C)(=O)=O)c1 + hydrogen chloride (Cl)	chlorination of a saturated carbon	-1.096	-1.078
COC(=O)CCc1cccc(S(C)(=O)=O)c1 + methane (C) = CCc1cccc(S(C)(=O)=O)c1 + methyl acetate (COC(C)=O)	exchange of groups with methane	0.142	-0.021
COC(=O)CCc1cccc(S(C)(=O)=O)c1 + chlorine (ClCl) = COC(=O)CCc1cccc(S(C)(=O)=O)c1Cl + hydrogen chloride (Cl)	chlorination of the aromatic ring	-1.123	-1.078
COC(=O)CCc1cccc(S(C)(=O)=O)c1 + chlorine (ClCl) = CS(=O)(=O)c1cccc(CCC(=O)OCCl)c1 + hydrogen chloride (Cl)	chlorination of a saturated carbon	-1.235	-1.187
COC(=O)CCc1cccc(S(C)(=O)=O)c1 + chlorine (ClCl) = COC(=O)CCc1cc(Cl)cc(S(C)(=O)=O)c1 + hydrogen chloride (Cl)	chlorination of the aromatic ring	-1.238	-1.211
CCCCCCCC#N + methane (C) = propane (CCC) + CCCCCC#N	exchange of groups with methane	0.106	0.023
CCCCCCCC#N + methane (C) = butane (CCCC) + CCCCC#N	exchange of groups with methane	0.106	0.025
CCCCCCCC#N + chlorine (ClCl) = CCC(Cl)CCCCC#N + hydrogen chloride (Cl)	chlorination of a saturated carbon	-1.409	-1.371
CCCCCCCC#N + water (O) = CCCCCCCC(N)=O	addition of water to the C≡N bond	-0.700	-0.190
CCCCCCCC#N + chlorine (ClCl) = CCCCC(Cl)CCC#N + hydrogen chloride (Cl)	chlorination of a saturated carbon	-1.394	-1.354
C=CC(O)CC(=O)CF + water (O) = O=C(CF)CC(O)CCO	addition of water to the C=C bond	-0.468	0.044
C=CC(O)CC(=O)CF + hydrogen bromide (Br) = CC(Br)C(O)CC(=O)CF	addition of hydrogen bromide to the C=C bond	-0.909	-0.431
C=CC(O)CC(=O)CF + hydrogen ([H][H]) = C=CC(O)CC(O)CF	hydrogenation of the C=O bond	-0.787	-0.395
C=CC(O)CC(=O)CF + water (O) = C=CC(O)CC(O)(O)CF	hydration of the carbonyl group	-0.310	0.223
C=CC(O)CC(=O)CF = C=CC(=O)CC(=O)CF + hydrogen ([H][H])	loss of hydrogen from the alcohol	0.624	0.243
C=CC(O)CC(=O)CF + hydroxylamine (NO) = C=CC(O)CC(CF)=NO + water (O)	oxime formation	-0.506	-0.445
C=CC(O)CC(=O)CF + hydrogen chloride (Cl) = O=C(CF)CC(O)CCCl	addition of hydrogen chloride to the C=C bond	-0.736	-0.288
C=CC(O)CC(=O)CF + methane (C) = C=CC(O)CC=O + CCF	exchange of groups with methane	0.218	0.145
CSCC(=O)c1cccc(CO)c1 + methylamine (CN) = CN=C(CSC)c1cccc(CO)c1 + water (O)	imine formation with methylamine	0.040	0.097
CSCC(=O)c1cccc(CO)c1 = CSCC(=O)c1cccc(C=O)c1 + hydrogen ([H][H])	loss of hydrogen from the alcohol	0.620	0.259
CSCC(=O)c1cccc(CO)c1 + chlorine (ClCl) = CSCC(=O)c1cccc(CO)c1Cl + hydrogen chloride (Cl)	chlorination of the aromatic ring	-1.111	-1.078
CSCC(=O)c1cccc(CO)c1 + hydrogen peroxide (OO) = CS(=O)CC(=O)c1cccc(CO)c1 + water (O)	oxidation of the sulfur atom with hydrogen peroxide	-2.282	-2.171
CSCC(=O)c1cccc(CO)c1 + chlorine (ClCl) = CSCC(=O)c1cc(CO)ccc1Cl + hydrogen chloride (Cl)	chlorination of the aromatic ring	-1.114	-1.089
CSCC(=O)c1cccc(CO)c1 + chlorine (ClCl) = O=C(CSCCl)c1cccc(CO)c1 + hydrogen chloride (Cl)	chlorination of a saturated carbon	-1.172	-1.125
CSCC(=O)c1cccc(CO)c1 + chlorine (ClCl) = CSCC(=O)c1cccc(C(O)Cl)c1 + hydrogen chloride (Cl)	chlorination of a saturated carbon	-1.420	-1.374
CSCC(=O)c1cccc(CO)c1 + methane (C) = CC(=O)c1cccc(CO)c1 + dimethyl sulfide (CSC)	exchange of groups with methane	0.127	0.028